## Computed enthalpies of homolysis (isolated molecules, 298.15 K, machine-learned potential, ±2 kJ/mol)

### C=CC1CCCC1OC(C)=O

bond,radicals formed,enthalpy of homolysis (kJ/mol)
C-H,C=C[C]1CCCC1OC(C)=O + [H],341.4
C-O,C=CC1[CH]CCC1 + CC([O])=O,367.1
C-C,C=CC1CCCC1O[C]=O + [CH3],391.7
C-H,C=CC1C[CH]CC1OC(C)=O + [H],404.4
C-H,C=CC1[CH]CCC1OC(C)=O + [H],406.5
C-H,C=CC1CCC[C]1OC(C)=O + [H],407.3
C-H,C=CC1CC[CH]C1OC(C)=O + [H],408.5
C-C,[CH]=C + CC(=O)OC1[CH]CCC1,411.1
C-H,[CH2]C(=O)OC1CCCC1C=C + [H],412.1
C-O,C=CC1CCCC1[O] + C[C]=O,415.2
C-H,C=[C]C1CCCC1OC(C)=O + [H],453.0
C-H,[CH]=CC1CCCC1OC(C)=O + [H],465.0

### C=CC1CCCC1S(C)(=O)=O

bond,radicals formed,enthalpy of homolysis (kJ/mol)
C-S,C=CC1[CH]CCC1 + C[S](=O)=O,298.3
C-S,C=CC1CCCC1[S](=O)=O + [CH3],301.8
C-H,C=C[C]1CCCC1S(C)(=O)=O + [H],346.5
C-H,C=CC1CCC[C]1S(C)(=O)=O + [H],406.3
C-H,C=CC1CC[CH]C1S(C)(=O)=O + [H],406.7
C-C,[CH]=C + CS(=O)(=O)C1[CH]CCC1,412.0
C-H,C=CC1[CH]CCC1S(C)(=O)=O + [H],415.2
C-H,C=CC1C[CH]CC1S(C)(=O)=O + [H],415.2
C-H,[CH2]S(=O)(=O)C1CCCC1C=C + [H],436.8
C-H,C=[C]C1CCCC1S(C)(=O)=O + [H],453.2
C-H,[CH]=CC1CCCC1S(C)(=O)=O + [H],465.4

### C=CC1CCCC1SC

bond,radicals formed,enthalpy of homolysis (kJ/mol)
C-S,C=CC1[CH]CCC1 + C[S],292.7
C-S,C=CC1CCCC1[S] + [CH3],306.7
C-H,C=C[C]1CCCC1SC + [H],335.1
C-H,C=CC1CCC[C]1SC + [H],377.4
C-H,[CH2]SC1CCCC1C=C + [H],391.3
C-H,C=CC1CC[CH]C1SC + [H],403.0
C-H,C=CC1[CH]CCC1SC + [H],404.7
C-C,[CH]=C + CSC1[CH]CCC1,405.5
C-H,C=CC1C[CH]CC1SC + [H],406.3
C-H,C=[C]C1CCCC1SC + [H],450.4
C-H,[CH]=CC1CCCC1SC + [H],463.7

### C=CC1CCCC1c1ccccc1

bond,radicals formed,enthalpy of homolysis (kJ/mol)
C-H,C=C[C]1CCCC1c1ccccc1 + [H],339.3
C-H,C=CC1CCC[C]1c1ccccc1 + [H],353.7
C-H,C=CC1CC[CH]C1c1ccccc1 + [H],401.4
C-H,C=CC1C[CH]CC1c1ccccc1 + [H],402.3
C-H,C=CC1[CH]CCC1c1ccccc1 + [H],406.2
C-C,[CH]=C + [CH]1CCCC1c1ccccc1,408.4
C-C,C=CC1[CH]CCC1 + [c]1ccccc1,417.6
C-H,C=[C]C1CCCC1c1ccccc1 + [H],452.1
C-H,[CH]=CC1CCCC1c1ccccc1 + [H],464.6
C-H,C=CC1CCCC1c1[c]cccc1 + [H],467.4
C-H,C=CC1CCCC1c1c[c]ccc1 + [H],470.1
C-H,C=CC1CCCC1c1cc[c]cc1 + [H],472.3